Conformers, computed (gas phase, atoms numbered as in the SMILES, hydrogens last, machine-learned potential, ±0.1 kcal/mol)

CCOc1nc(NC(=O)Nc2cc[nH]c2)c[nH]1:

conformer	shape	relative energy (kcal/mol)
1	C1-C2-O3-C4 -180°; C2-O3-C4-N5 0°; N5-C6-N7-C8 13°; C6-N7-C8-O9 172°; N7-C8-N10-C11 -180°; hydrogen bond N10-H···N5 1.91 Å	0.00
2	C1-C2-O3-C4 79°; C2-O3-C4-N5 3°; N5-C6-N7-C8 -5°; C6-N7-C8-O9 -177°; N7-C8-N10-C11 179°; hydrogen bond N10-H···N5 1.91 Å	0.15
3	C1-C2-O3-C4 180°; C2-O3-C4-N5 -1°; N5-C6-N7-C8 180°; C6-N7-C8-O9 0°; N7-C8-N10-C11 14°	0.73
4	C1-C2-O3-C4 180°; C2-O3-C4-N5 0°; N5-C6-N7-C8 180°; C6-N7-C8-O9 0°; N7-C8-N10-C11 180°	1.62
5	C1-C2-O3-C4 79°; C2-O3-C4-N5 2°; N5-C6-N7-C8 -6°; C6-N7-C8-O9 -178°; N7-C8-N10-C11 179°; hydrogen bond N10-H···N5 1.90 Å	2.13

CCOc1nc(NC)nn1C(=O)OC:

conformer	shape	relative energy (kcal/mol)
1	C1-C2-O3-C4 -180°; C2-O3-C4-N5 0°; N5-C6-N7-C8 167°; N9-N10-C11-O12 179°; N10-C11-O13-C14 -180°	0.00
2	C1-C2-O3-C4 -81°; C2-O3-C4-N5 -2°; N5-C6-N7-C8 167°; N9-N10-C11-O12 179°; N10-C11-O13-C14 180°	0.33
3	C1-C2-O3-C4 180°; C2-O3-C4-N5 0°; N5-C6-N7-C8 -167°; N9-N10-C11-O12 1°; N10-C11-O13-C14 -179°	0.98
4	C1-C2-O3-C4 -179°; C2-O3-C4-N5 0°; N5-C6-N7-C8 30°; N9-N10-C11-O12 179°; N10-C11-O13-C14 -180°	1.25
5	C1-C2-O3-C4 81°; C2-O3-C4-N5 3°; N5-C6-N7-C8 -166°; N9-N10-C11-O12 1°; N10-C11-O13-C14 -180°	1.29

CCOc1nc(NN)cc(C(F)F)n1:

conformer	shape	relative energy (kcal/mol)
1	C1-C2-O3-C4 -178°; C2-O3-C4-N5 179°; N5-C6-N7-N8 -11°; C6-N7-N8-H21 -34°; C9-C10-C11-F12 -102°	0.00
2	C1-C2-O3-C4 82°; C2-O3-C4-N5 -179°; N5-C6-N7-N8 10°; C6-N7-N8-H21 -76°; C9-C10-C11-F12 15°	0.47
3	C1-C2-O3-C4 179°; C2-O3-C4-N5 -180°; N5-C6-N7-N8 -167°; C6-N7-N8-H21 -134°; C9-C10-C11-F12 97°	1.22
4	C1-C2-O3-C4 179°; C2-O3-C4-N5 -1°; N5-C6-N7-N8 -12°; C6-N7-N8-H21 -35°; C9-C10-C11-F12 -58°	1.38
5	C1-C2-O3-C4 -81°; C2-O3-C4-N5 -4°; N5-C6-N7-N8 -13°; C6-N7-N8-H21 -38°; C9-C10-C11-F12 -92°	1.66

CCOc1nc(OCN)c[nH]1:

conformer	shape	relative energy (kcal/mol)
1	C1-C2-O3-C4 178°; C2-O3-C4-N5 1°; N5-C6-O7-C8 -2°; C6-O7-C8-N9 73°; O7-C8-N9-H19 57°	0.00
2	C1-C2-O3-C4 -81°; C2-O3-C4-N5 -3°; N5-C6-O7-C8 -2°; C6-O7-C8-N9 72°; O7-C8-N9-H19 56°	0.26
3	C1-C2-O3-C4 180°; C2-O3-C4-N5 0°; N5-C6-O7-C8 0°; C6-O7-C8-N9 180°; O7-C8-N9-H19 60°	1.83
4	C1-C2-O3-C4 180°; C2-O3-C4-N5 0°; N5-C6-O7-C8 -180°; C6-O7-C8-N9 179°; O7-C8-N9-H19 -60°	1.91
5	C1-C2-O3-C4 -80°; C2-O3-C4-N5 -3°; N5-C6-O7-C8 -180°; C6-O7-C8-N9 180°; O7-C8-N9-H19 60°	2.02

CCOc1nc(OCN2[C@@H](S)N[C@@H](F)[C@@H]2C)c2c(c1F)CCNC2:

conformer	shape	relative energy (kcal/mol)
1	C1-C2-O3-C4 179°; C2-O3-C4-N5 1°; N5-C6-O7-C8 -10°; C6-O7-C8-N9 -175°; O7-C8-N9-C10 64°	0.00
2	C1-C2-O3-C4 -178°; C2-O3-C4-N5 2°; N5-C6-O7-C8 30°; C6-O7-C8-N9 72°; O7-C8-N9-C10 -168°	0.06
3	C1-C2-O3-C4 81°; C2-O3-C4-N5 12°; N5-C6-O7-C8 14°; C6-O7-C8-N9 -102°; O7-C8-N9-C10 69°	1.70
4	C1-C2-O3-C4 180°; C2-O3-C4-N5 0°; N5-C6-O7-C8 0°; C6-O7-C8-N9 -178°; O7-C8-N9-C10 62°	2.20
5	C1-C2-O3-C4 81°; C2-O3-C4-N5 1°; N5-C6-O7-C8 -3°; C6-O7-C8-N9 -178°; O7-C8-N9-C10 -173°	4.41

CCOc1nc(OCN2[C@H](C)[C@@H](F)N[C@@H]2S)c2c(c1F)CCNC2:

conformer	shape	relative energy (kcal/mol)
1	C1-C2-O3-C4 180°; C2-O3-C4-N5 1°; N5-C6-O7-C8 0°; C6-O7-C8-N9 -179°; O7-C8-N9-C10 -65°	0.00
2	C1-C2-O3-C4 -81°; C2-O3-C4-N5 -2°; N5-C6-O7-C8 -2°; C6-O7-C8-N9 178°; O7-C8-N9-C10 -61°	1.46
3	C1-C2-O3-C4 80°; C2-O3-C4-N5 2°; N5-C6-O7-C8 12°; C6-O7-C8-N9 120°; O7-C8-N9-C10 50°	4.36
4	C1-C2-O3-C4 180°; C2-O3-C4-N5 0°; N5-C6-O7-C8 0°; C6-O7-C8-N9 179°; O7-C8-N9-C10 -65°	5.41